Computed bond lengths and angles (isolated molecules, atoms numbered as in the SMILES, hydrogens last)

CP(C)[C@@H]1[C@H](NC(=O)c2ccccc2B(O)O)CCC[C@H]1N:

bond: length (Å)
C1-P2: 1.836
P2-C3: 1.839
P2-C4: 1.874
C4-C5: 1.534
C5-N6: 1.460
N6-C7: 1.352
C7=O8: 1.231
C7-C9: 1.499
C9:C10: 1.398
C10:C11: 1.388
C11:C12: 1.387
C12:C13: 1.389
C13:C14: 1.402
C14-B15: 1.587
B15-O16: 1.369
B15-O17: 1.348
C5-C18: 1.533
C18-C19: 1.524
C19-C20: 1.525
C20-C21: 1.530
C21-N22: 1.458
C21-C4: 1.534
C14:C9: 1.411

angle: value (degrees)
C1-P2-C3: 99.3
C1-P2-C4: 103.5
C3-P2-C4: 101.0
P2-C4-C5: 119.0
P2-C4-C21: 112.4
C5-C4-C21: 111.1
C4-C5-N6: 112.1
C4-C5-C18: 110.3
N6-C5-C18: 110.4
C5-N6-C7: 120.9
N6-C7-O8: 120.9
N6-C7-C9: 115.6
O8-C7-C9: 123.5
C7-C9-C10: 117.4

COC(=O)OB(O)[C@]1(CCO)CC[C@]1(C#N)NO:

bond: length (Å)
C1-O2: 1.434
O2-C3: 1.322
C3=O4: 1.210
C3-O5: 1.331
O5-B6: 1.413
B6-O7: 1.344
B6-C8: 1.579
C8-C9: 1.536
C9-C10: 1.517
C10-O11: 1.428
C8-C12: 1.558
C12-C13: 1.540
C13-C14: 1.542
C14-C15: 1.469
C15#N16: 1.158
C14-N17: 1.456
N17-O18: 1.435
C14-C8: 1.576

angle: value (degrees)
C1-O2-C3: 114.3
O2-C3-O4: 124.9
O2-C3-O5: 108.9
O4-C3-O5: 126.1
C3-O5-B6: 121.9
O5-B6-O7: 122.9
O5-B6-C8: 117.4
O7-B6-C8: 119.4
B6-C8-C9: 110.5
B6-C8-C12: 116.2
B6-C8-C14: 118.8
C9-C8-C12: 110.0
C9-C8-C14: 112.2
C12-C8-C14: 87.2

COC(=O)OB(O)[C@]1(CCO)CC[C@@]1(C#N)NO:

bond: length (Å)
C1-O2: 1.435
O2-C3: 1.318
C3=O4: 1.210
C3-O5: 1.335
O5-B6: 1.403
B6-O7: 1.341
B6-C8: 1.580
C8-C9: 1.523
C9-C10: 1.514
C10-O11: 1.420
C8-C12: 1.554
C12-C13: 1.538
C13-C14: 1.546
C14-C15: 1.470
C15#N16: 1.157
C14-N17: 1.453
N17-O18: 1.431
C14-C8: 1.580

angle: value (degrees)
C1-O2-C3: 114.3
O2-C3-O4: 125.2
O2-C3-O5: 109.0
O4-C3-O5: 125.8
C3-O5-B6: 122.3
O5-B6-O7: 122.9
O5-B6-C8: 115.2
O7-B6-C8: 121.9
B6-C8-C9: 112.5
B6-C8-C12: 112.7
B6-C8-C14: 108.8
C9-C8-C12: 116.5
C9-C8-C14: 116.4
C12-C8-C14: 87.4

Cc1ccc(/C=C/C=C/C=C/S(C)(=O)=O)cc1:

bond: length (Å)
C1-C2: 1.501
C2:C3: 1.392
C3:C4: 1.389
C4:C5: 1.397
C5-C6: 1.459
C6=C7: 1.348
C7-C8: 1.440
C8=C9: 1.350
C9-C10: 1.442
C10=C11: 1.341
C11-S12: 1.748
S12-C13: 1.767
S12=O14: 1.434
S12=O15: 1.434
C5:C16: 1.401
C16:C17: 1.385
C17:C2: 1.398

angle: value (degrees)
C1-C2-C3: 121.2
C1-C2-C17: 120.8
C3-C2-C17: 118.0
C2-C3-C4: 120.9
C3-C4-C5: 121.2
C4-C5-C6: 118.9
C4-C5-C16: 117.8
C6-C5-C16: 123.2
C5-C6-C7: 126.9
C6-C7-C8: 122.5
C7-C8-C9: 124.0
C8-C9-C10: 122.2
C9-C10-C11: 124.1
C10-C11-S12: 120.3